A relaxed molecule, calculated positions (Å). Atoms in no particular order

H1: at (-4.698, 0.658, 2.228)
C2: at (-1.971, 1.529, -1.151)
C3: at (-3.300, -0.400, 0.328)
C4: at (3.551, -1.969, 2.307)
N5: at (-4.541, 1.328, 1.495)
C6: at (-2.374, -0.771, -0.639)
H7: at (3.227, -2.758, 2.960)
C8: at (3.262, -0.592, 0.634)
C9: at (2.544, -0.006, -0.460)
C10: at (-0.676, -0.206, -2.436)
O11: at (2.667, -1.592, 1.349)
C12: at (1.311, -0.356, -0.860)
H13: at (-0.642, -1.292, -2.529)
H14: at (-1.450, 2.287, -1.721)
C15: at (-3.569, 0.948, 0.568)
C16: at (4.507, -0.343, 1.135)
C17: at (4.693, -1.242, 2.226)
H18: at (5.196, 0.394, 0.762)
C19: at (-2.893, 1.909, -0.188)
O20: at (1.230, 1.222, -2.621)
H21: at (3.055, 0.779, -1.005)
H22: at (-4.412, 2.254, 1.870)
H23: at (-2.184, -1.823, -0.809)
H24: at (-3.822, -1.158, 0.897)
H25: at (0.754, -1.131, -0.348)
C26: at (0.691, 0.306, -2.030)
H27: at (-0.916, 0.224, -3.407)
H28: at (5.556, -1.338, 2.861)
C29: at (-1.698, 0.181, -1.395)
H30: at (-3.096, 2.960, -0.021)

SMILES: Nc1ccc(CC(=O)/C=C/c2ccco2)cc1